Reaction enthalpies from bond strengths, calculated (gas phase, 298.15 K, bond dissociation enthalpies in kJ/mol, ±2 kJ/mol)

COc1cc(O)cc(-c2ccccc2)n1 + [H][H] -> O + COc1cccc(-c2ccccc2)n1: ΔH -58.1 kJ/mol
  broken: O-C in COc1cc(O)cc(-c2ccccc2)n1 473.1, H-H in [H][H] 435.4
  formed: O-H in O 496.4, C-H in COc1cccc(-c2ccccc2)n1 470.2

O=S(=O)(NCS)c1cccc(CO)c1 + [H][H] -> S + CNS(=O)(=O)c1cccc(CO)c1: ΔH -54.7 kJ/mol
  broken: S-C in O=S(=O)(NCS)c1cccc(CO)c1 291.3, H-H in [H][H] 435.4
  formed: S-H in S 380.5, C-H in CNS(=O)(=O)c1cccc(CO)c1 400.9

O=C(O)CPC1CCC1 + C -> CC1CCC1 + O=C(O)CP: ΔH 24.4 kJ/mol
  broken: C-P in O=C(O)CPC1CCC1 308.9, C-H in C 438.0
  formed: C-C in CC1CCC1 378.5, P-H in O=C(O)CP 344.0

NCCNC(=O)NCC=O + Cl -> NCCl + CNC(=O)NCC=O: ΔH 26.0 kJ/mol
  broken: C-C in NCCNC(=O)NCC=O 330.4, Cl-H in Cl 431.1
  formed: C-Cl in NCCl 342.8, C-H in CNC(=O)NCC=O 392.7